Electron affinities of radicals (computed, gas phase, 298.15 K, machine-learned potential, ±0.5 kcal/mol)

radical,anion,electron affinity (kcal/mol)
C=CC[N]C=CC(=O)O,C=CC[N-]C=CC(=O)O,56.7
C=CCNC=CC([O])=O,C=CCNC=CC(=O)[O-],78.6